**Effects of one substituent (computed, isolated molecules, 298.15 K, ±2 kJ/mol)**

Bond dissociation enthalpy:

substituent: molecule | product | bond dissociation enthalpy (kJ/mol)
cyclopropyl: CS(=O)(=O)c1ccc(C2CC2)cc1 | CS(=O)(=O)c1c[c]c(C2CC2)cc1 + [H] | 471
bromo: CS(=O)(=O)c1ccc(Br)cc1 | CS(=O)(=O)c1c[c]c(Br)cc1 + [H] | 479
peroxycarboxy: CS(=O)(=O)c1ccc(C(=O)OO)cc1 | CS(=O)(=O)c1c[c]c(C(=O)OO)cc1 + [H] | 483
aminomethyl: CS(=O)(=O)c1ccc(CN)cc1 | CS(=O)(=O)c1c[c]c(CN)cc1 + [H] | 473
fluoro: CS(=O)(=O)c1ccc(F)cc1 | CS(=O)(=O)c1c[c]c(F)cc1 + [H] | 485
hydroperoxy: CS(=O)(=O)c1ccc(OO)cc1 | CS(=O)(=O)c1c[c]c(OO)cc1 + [H] | 481
vinyl: C=Cc1ccc(S(C)(=O)=O)cc1 | C=Cc1[c]cc(S(C)(=O)=O)cc1 + [H] | 471
formyl: CS(=O)(=O)c1ccc(C=O)cc1 | CS(=O)(=O)c1c[c]c(C=O)cc1 + [H] | 476

methoxy: COC(NC(=O)c1ccccc1)C(C)C | COC([NH])C(C)C + O=[C]c1ccccc1 | 409
acetyl: CC(=O)C(NC(=O)c1ccccc1)C(C)C | CC(=O)C([NH])C(C)C + O=[C]c1ccccc1 | 411
trifluoromethyl: CC(C)C(NC(=O)c1ccccc1)C(F)(F)F | CC(C)C([NH])C(F)(F)F + O=[C]c1ccccc1 | 408
tert-butyl: CC(C)C(NC(=O)c1ccccc1)C(C)(C)C | CC(C)C([NH])C(C)(C)C + O=[C]c1ccccc1 | 411
methyl: CC(C)C(C)NC(=O)c1ccccc1 | CC(C)C(C)[NH] + O=[C]c1ccccc1 | 405
carbamoyl: CC(C)C(NC(=O)c1ccccc1)C(N)=O | CC(C)C([NH])C(N)=O + O=[C]c1ccccc1 | 405
bromo: CC(C)C(Br)NC(=O)c1ccccc1 | CC(C)C([NH])Br + O=[C]c1ccccc1 | 399
ethyl: CCC(NC(=O)c1ccccc1)C(C)C | CCC([NH])C(C)C + O=[C]c1ccccc1 | 405

Deprotonation enthalpy:

substituent: molecule | product | deprotonation enthalpy (kJ/mol)
methoxycarbonyl: COC(=O)C(C)Cl | COC(=O)[C-](C)Cl | 1523
nitro: CC(Cl)[N+](=O)[O-] | C[C-](Cl)[N+](=O)[O-] | 1461
carboxy: CC(Cl)C(=O)O | C[C-](Cl)C(=O)O | 1510
formyl: CC(Cl)C=O | C[C-](Cl)C=O | 1487
methylsulfonyl: CC(Cl)S(C)(=O)=O | C[C-](Cl)S(C)(=O)=O | 1510
acetyl: CC(=O)C(C)Cl | CC(=O)[C-](C)Cl | 1502
cyano: CC(Cl)C#N | C[C-](Cl)C#N | 1520
carbamoyl: CC(Cl)C(N)=O | C[C-](Cl)C(N)=O | 1536